Electron affinities of radicals, computed (isolated molecules, 298.15 K, machine-learned potential, ±0.5 kcal/mol)

radical,anion,electron affinity (kcal/mol)
CN(C)CC(=O)CC[NH],CN(C)CC(=O)CC[NH-],28.4
CN(C)[CH]C(=O)CCN,CN(C)[CH-]C(=O)CCN,31.0
[NH]C=CC=CO,[NH-]C=CC=CO,31.2
[NH]C1C=CCCC1O,[NH-]C1C=CCCC1O,34.0
NC=CC=C[O],NC=CC=C[O-],34.8
O=C(O)[CH]C1C=C1,O=C(O)[CH-]C1C=C1,37.0
N#C[CH]C=CF,N#C[CH-]C=CF,39.8
CCCCCCCC[O],CCCCCCCC[O-],42.6
CN(C)CC(=O)[CH]CN,CN(C)CC(=O)[CH-]CN,45.5
[CH2]C(=O)c1cn[nH]c1,[CH2-]C(=O)c1cn[nH]c1,45.7
NC1C=CCCC1[O],NC1C=CCCC1[O-],50.8
[CH2]C(=O)OC1=NOCC1,[CH2-]C(=O)OC1=NOCC1,57.3
[O]C(=O)CC1C=C1,O=C([O-])CC1C=C1,75.8
CC(=O)C1=C[N]N=C1,CC(=O)c1cn[n-]c1,84.4